**Conformers of C#C[C@@]1(Cl)[C@H](C=C)CSC[C@@]1(CC(F)(F)F)C(=O)O, computed (isolated molecules, atoms numbered as in the SMILES, hydrogens last, ±0.4 kJ/mol)**

{"conformer": "1", "shape": "C3-C5-C6-C7 95°; C10-C11-C12-C13 54°; C11-C12-C13-F14 165°; C10-C11-C17-O18 15°; C11-C17-O19-H31 180°; C2 on C3 axial; Cl4 on C3 equatorial; C6 on C5 axial; C12 on C11 axial; C17 on C11 equatorial", "relative_energy_kj_per_mol": 0.00}
{"conformer": "2", "shape": "C3-C5-C6-C7 95°; C10-C11-C12-C13 51°; C11-C12-C13-F14 -77°; C10-C11-C17-O18 -165°; C11-C17-O19-H31 180°; C2 on C3 axial; Cl4 on C3 equatorial; C6 on C5 axial; C12 on C11 axial; C17 on C11 equatorial", "relative_energy_kj_per_mol": 1.94}
{"conformer": "3", "shape": "C3-C5-C6-C7 98°; C10-C11-C12-C13 69°; C11-C12-C13-F14 61°; C10-C11-C17-O18 -11°; C11-C17-O19-H31 -8°; C2 on C3 axial; Cl4 on C3 equatorial; C6 on C5 axial; C12 on C11 axial; C17 on C11 equatorial", "relative_energy_kj_per_mol": 12.67}
{"conformer": "4", "shape": "C3-C5-C6-C7 109°; C10-C11-C12-C13 59°; C11-C12-C13-F14 172°; C10-C11-C17-O18 5°; C11-C17-O19-H31 -179°", "relative_energy_kj_per_mol": 16.07}
{"conformer": "5", "shape": "C3-C5-C6-C7 124°; C10-C11-C12-C13 51°; C11-C12-C13-F14 -86°; C10-C11-C17-O18 39°; C11-C17-O19-H31 -178°", "relative_energy_kj_per_mol": 16.46}